Calculated deprotonation enthalpies (gas phase, 298.15 K, machine-learned potential, ±0.5 kcal/mol):

COC(=O)c1cc(C(F)(F)F)n[nH]1

{"ion_formed": "COC(=O)c1cc(C(F)(F)F)n[n-]1", "atom": "N", "deprotonation_enthalpy_kcal_per_mol": 332.4}

COC(=O)c1cc(C(N)=O)n[nH]1

{"ion_formed": "COC(=O)c1cc(C(N)=O)n[n-]1", "atom": "N", "deprotonation_enthalpy_kcal_per_mol": 334.6}
{"ion_formed": "COC(=O)c1cc(C([NH-])=O)n[nH]1", "atom": "N", "deprotonation_enthalpy_kcal_per_mol": 358.7}

COC(=O)c1cc(C)n[nH]1

{"ion_formed": "COC(=O)c1cc(C)n[n-]1", "atom": "N", "deprotonation_enthalpy_kcal_per_mol": 346.3}

COC(=O)c1cc(C2CC2)[nH]n1

{"ion_formed": "COC(=O)c1cc(C2CC2)[n-]n1", "atom": "N", "deprotonation_enthalpy_kcal_per_mol": 341.8}